Computed geometry of C1CC[C@@H]2OCC[C@@H]3OCCC[C@]23OC1, C12H20O3 (gas phase, Å, at the energy minimum)

Rotational constants (GHz): 0.880, 0.615, 0.449

35
C12H20O3
H 0.793 2.343 0.926
H -0.850 -1.643 -3.600
H -2.991 -0.894 1.271
O 2.209 0.457 0.627
H 0.618 -0.716 -3.283
H 1.105 1.724 2.521
C -1.842 0.600 2.301
H 0.877 -0.530 1.851
C -2.206 -0.174 1.044
C 2.848 -0.726 0.189
C 0.700 -1.536 -0.717
C -0.372 0.701 -1.123
H 2.832 -1.476 0.990
H 2.621 -2.178 -1.396
C -0.017 -0.338 -0.064
H 0.561 1.144 -1.481
C 0.471 1.588 1.645
C 2.156 -1.254 -1.049
H -0.951 1.513 -0.686
C -0.306 -1.098 -2.832
H -1.491 2.406 1.237
H -2.603 0.516 0.290
O -1.164 -0.964 0.512
C 0.874 0.235 1.062
C -0.995 1.835 2.026
H -2.084 -0.330 -1.933
H -1.351 -0.074 3.006
H -1.008 2.479 2.906
H -2.779 0.918 2.766
H -1.314 0.781 -3.070
O -0.015 -2.053 -1.827
H 3.883 -0.458 -0.010
H 2.250 -0.511 -1.842
H 0.666 -2.338 0.024
C -1.123 0.053 -2.279